## Conformers, calculated (isolated molecules, atoms numbered as in the SMILES, hydrogens last, machine-learned potential, ±0.1 kcal/mol)

### CP(C)N1CC(O)(O)CS[C@H]2Nc3c(ccc(Br)c3Cl)[C@H]21

conformer: shape | energy above the lowest (kcal/mol)
1: C1-P2-N4-C5 -132°; C5-C6-O7-H30 -171°; C5-C6-O8-H31 39° | 0.00
2: C1-P2-N4-C5 -133°; C5-C6-O7-H30 46°; C5-C6-O8-H31 -171° | 1.38
3: C1-P2-N4-C5 -133°; C5-C6-O7-H30 60°; C5-C6-O8-H31 58° | 2.64
4: C1-P2-N4-C5 50°; C5-C6-O7-H30 52°; C5-C6-O8-H31 -173° | 3.66
5: C1-P2-N4-C5 173°; C5-C6-O7-H30 -59°; C5-C6-O8-H31 -167° | 5.29

### CP(C)N1CC(O)(O)CS[C@H]2Nc3c(ccc(Br)c3Cl)[C@@H]21

1: C1-P2-N4-C5 -116°; C5-C6-O7-H30 171°; C5-C6-O8-H31 -41° | 0.00
2: C1-P2-N4-C5 47°; C5-C6-O7-H30 168°; C5-C6-O8-H31 68° | 1.99
3: C1-P2-N4-C5 44°; C5-C6-O7-H30 79°; C5-C6-O8-H31 48° | 2.24
4: C1-P2-N4-C5 -59°; C5-C6-O7-H30 -63°; C5-C6-O8-H31 -158° | 4.00

### CP(C)N1C[C@H](S(=O)(=O)c2cccnn2)CC[C@H]1O

1: C1-P2-N4-C5 -128°; C5-C6-S7-O8 -52°; C6-S7-C10-C11 -135°; C17-C18-O19-H37 176°; P2 on N4 equatorial; S7 on C6 axial; O19 on C18 axial | 0.00
2: C1-P2-N4-C5 59°; C5-C6-S7-O8 -74°; C6-S7-C10-C11 139°; C17-C18-O19-H37 -166° | 1.39
3: C1-P2-N4-C5 -45°; C5-C6-S7-O8 173°; C6-S7-C10-C11 -132°; C17-C18-O19-H37 -169° | 3.54
4: C1-P2-N4-C5 51°; C5-C6-S7-O8 180°; C6-S7-C10-C11 -141°; C17-C18-O19-H37 -79° | 4.18
5: C1-P2-N4-C5 -156°; C5-C6-S7-O8 -47°; C6-S7-C10-C11 -139°; C17-C18-O19-H37 161° | 4.44